A distorted molecule, calculated positions (Å), relaxed positions (Å), forces (kcal/mol/Å, ±0.2) and work on the way back, half of force times distance (kcal/mol). Atoms in the order of the SMILES, hydrogens last

OC/C=N/CC(F)F

atom x y z x0 y0 z0 Fx Fy Fz work
O1 -2.333 -0.885 -1.444 -2.372 -0.828 -1.240 -79.9 -175.2 206.6 17.6
C2 -1.640 0.017 -1.833 -1.533 0.139 -1.807 231.6 176.7 -91.9 22.0
C3 -0.440 0.701 -0.899 -0.449 0.571 -0.873 -40.5 -100.6 43.3 7.3
N4 -0.333 0.170 0.266 -0.372 0.051 0.279 -2.3 -16.8 -36.2 0.8
C5 0.816 0.413 1.103 0.699 0.485 1.148 -148.6 127.5 62.0 14.7
C6 1.643 -0.670 1.411 1.582 -0.693 1.477 -178.5 49.1 290.0 14.4
F7 2.466 -0.064 2.337 2.511 -0.312 2.390 31.7 -27.6 8.9 4.4
F8 2.139 -1.108 0.487 2.250 -1.089 0.364 215.6 -125.1 -310.7 29.9
H9 -1.951 -0.874 -0.371 -2.020 -0.996 -0.357 -39.1 -22.7 -69.9 2.2
H10 -1.016 -0.152 -2.734 -1.066 -0.248 -2.719 -9.0 -4.8 -2.9 0.4
H11 -2.037 0.924 -1.918 -2.113 1.022 -2.097 -68.9 90.6 -34.5 10.1
H12 0.276 1.379 -1.229 0.251 1.332 -1.226 22.3 32.3 -26.3 -1.1
H13 1.467 1.147 0.772 1.325 1.269 0.712 26.1 41.4 -30.7 1.6
H14 0.282 1.001 2.118 0.272 0.846 2.084 42.5 -49.0 -56.0 4.5
H15 1.058 -1.523 1.766 1.036 -1.549 1.867 -3.1 4.5 48.3 2.4

Sum of the work: 131.4 kcal/mol. Energy above the relaxed shape: 123.8 kcal/mol